# Computed bonds broken and formed (gas phase, 298.15 K, bond dissociation enthalpies in kJ/mol, from a machine-learned potential, ±2 kJ/mol)

CC(C)N1CCC(C2CC2)CC1=O + C -> CC1CC1 + CC(C)N1CCCCC1=O: ΔH 24 kJ/mol
  broken: C-C in CC(C)N1CCC(C2CC2)CC1=O 408, C-H in C 438
  formed: C-C in CC1CC1 412, C-H in CC(C)N1CCCCC1=O 410